# Conformers (calculated, gas phase, atoms numbered as in the SMILES, hydrogens last, ±0.004 eV)

## C/C(=C/c1ccncc1)C(C)C

conformer: shape | relative energy (eV)
1: C2-C3-C4-C5 -44°; C1-C2-C10-C11 50° | 0.000
2: C2-C3-C4-C5 91°; C1-C2-C10-C11 62° | 0.051
3: C2-C3-C4-C5 76°; C1-C2-C10-C11 -144° | 0.144

## C/C(=C\c1ccncc1)C(C)C

1: C2-C3-C4-C5 -39°; C1-C2-C10-C11 -69° | 0.000
2: C2-C3-C4-C5 39°; C1-C2-C10-C11 173° | 0.007
3: C2-C3-C4-C5 -45°; C1-C2-C10-C11 156° | 0.026

## CC#CNC(=O)NS(C)(=O)=O

1: C3-N4-C5-O6 -179°; N4-C5-N7-S8 -165°; C5-N7-S8-C9 -68° | 0.000
2: C3-N4-C5-O6 0°; N4-C5-N7-S8 24°; C5-N7-S8-C9 67°; hydrogen bond N4-H···O10 1.97 Å | 0.001
3: C3-N4-C5-O6 2°; N4-C5-N7-S8 -166°; C5-N7-S8-C9 -64° | 0.186
4: C3-N4-C5-O6 161°; N4-C5-N7-S8 -54°; C5-N7-S8-C9 119° | 0.219
5: C3-N4-C5-O6 -161°; N4-C5-N7-S8 74°; C5-N7-S8-C9 60° | 0.314

## NC(=O)/C=C/C(=O)OCC(F)F

1: H13-N1-C2-O3 179°; N1-C2-C4-C5 178°; C4-C5-C6-O7 0°; C5-C6-O8-C9 178°; C6-O8-C9-C10 79° | 0.000
2: H13-N1-C2-O3 -1°; N1-C2-C4-C5 -179°; C4-C5-C6-O7 0°; C5-C6-O8-C9 180°; C6-O8-C9-C10 -177° | 0.015
3: H13-N1-C2-O3 3°; N1-C2-C4-C5 180°; C4-C5-C6-O7 176°; C5-C6-O8-C9 -179°; C6-O8-C9-C10 -80° | 0.027
4: H13-N1-C2-O3 -176°; N1-C2-C4-C5 -179°; C4-C5-C6-O7 -176°; C5-C6-O8-C9 -179°; C6-O8-C9-C10 -177° | 0.047
5: H13-N1-C2-O3 180°; N1-C2-C4-C5 180°; C4-C5-C6-O7 0°; C5-C6-O8-C9 180°; C6-O8-C9-C10 -179° | 0.061

## NC(=O)/C=C\C(=O)OCC(F)F

1: H13-N1-C2-O3 -179°; N1-C2-C4-C5 -1°; C4-C5-C6-O7 0°; C5-C6-O8-C9 178°; C6-O8-C9-C10 80°; hydrogen bond N1-H···O7 1.82 Å | 0.000
2: H13-N1-C2-O3 178°; N1-C2-C4-C5 5°; C4-C5-C6-O7 -3°; C5-C6-O8-C9 179°; C6-O8-C9-C10 -179°; hydrogen bond N1-H···O7 1.82 Å | 0.008
3: H13-N1-C2-O3 -178°; N1-C2-C4-C5 -5°; C4-C5-C6-O7 3°; C5-C6-O8-C9 -177°; C6-O8-C9-C10 101°; hydrogen bond N1-H···O7 1.82 Å | 0.052
4: H13-N1-C2-O3 -1°; N1-C2-C4-C5 -4°; C4-C5-C6-O7 -1°; C5-C6-O8-C9 -176°; C6-O8-C9-C10 100°; hydrogen bond N1-H···O7 1.82 Å | 0.052

## COB(O)c1cc(OC)c(F)c([Si](C)(C)[C@@H](/C=N\O)C(N)=O)c1

1: C1-O2-B3-O4 0°; O2-B3-O4-H27 0°; O2-B3-C5-C6 0°; C6-C7-O8-C9 -1°; C10-C12-Si13-C14 -37° | 0.000
2: C1-O2-B3-O4 0°; O2-B3-O4-H27 0°; O2-B3-C5-C6 1°; C6-C7-O8-C9 -1°; C10-C12-Si13-C14 164° | 0.076
3: C1-O2-B3-O4 168°; O2-B3-O4-H27 -2°; O2-B3-C5-C6 140°; C6-C7-O8-C9 2°; C10-C12-Si13-C14 52° | 0.086
4: C1-O2-B3-O4 -172°; O2-B3-O4-H27 -173°; O2-B3-C5-C6 -138°; C6-C7-O8-C9 0°; C10-C12-Si13-C14 47° | 0.274